Bond lengths and angles (computed, isolated molecules, atoms numbered as in the SMILES, hydrogens last)

OCc1ccc(C(F)(F)F)nc1

| bond | length (Å) |
| --- | --- |
| O1-C2 | 1.418 |
| C2-C3 | 1.505 |
| C3:C4 | 1.391 |
| C4:C5 | 1.388 |
| C5:C6 | 1.389 |
| C6-C7 | 1.511 |
| C7-F8 | 1.333 |
| C7-F9 | 1.339 |
| C7-F10 | 1.333 |
| C6:N11 | 1.330 |
| N11:C12 | 1.332 |
| C12:C3 | 1.393 |
| O1-H13 | 0.960 |
| C2-H14 | 1.093 |
| C2-H15 | 1.089 |
| C4-H16 | 1.081 |
| C5-H17 | 1.078 |
| C12-H18 | 1.084 |

| angle | value (degrees) |
| --- | --- |
| O1-C2-C3 | 112.5 |
| C2-C3-C4 | 121.1 |
| C2-C3-C12 | 121.2 |
| C4-C3-C12 | 117.7 |
| C3-C4-C5 | 119.2 |
| C4-C5-C6 | 117.8 |
| C5-C6-C7 | 121.3 |
| C5-C6-N11 | 124.3 |
| C7-C6-N11 | 114.4 |
| C6-C7-F8 | 111.5 |
| C6-C7-F9 | 111.3 |
| C6-C7-F10 | 111.4 |
| F8-C7-F9 | 107.4 |
| F8-C7-F10 | 107.6 |

OCc1ccc(C2CC2)nc1

| bond | length (Å) |
| --- | --- |
| O1-C2 | 1.422 |
| C2-C3 | 1.501 |
| C3:C4 | 1.395 |
| C4:C5 | 1.382 |
| C5:C6 | 1.399 |
| C6-C7 | 1.479 |
| C7-C8 | 1.510 |
| C8-C9 | 1.492 |
| C6:N10 | 1.336 |
| N10:C11 | 1.336 |
| C11:C3 | 1.389 |
| C9-C7 | 1.509 |
| O1-H12 | 0.959 |
| C2-H13 | 1.093 |
| C2-H14 | 1.089 |
| C4-H15 | 1.082 |
| C5-H16 | 1.081 |
| C7-H17 | 1.080 |
| C8-H18 | 1.079 |
| C8-H19 | 1.079 |
| C9-H20 | 1.079 |
| C9-H21 | 1.079 |
| C11-H22 | 1.085 |

| angle | value (degrees) |
| --- | --- |
| O1-C2-C3 | 112.5 |
| C2-C3-C4 | 121.4 |
| C2-C3-C11 | 121.4 |
| C4-C3-C11 | 117.2 |
| C3-C4-C5 | 119.1 |
| C4-C5-C6 | 119.3 |
| C5-C6-C7 | 120.5 |
| C5-C6-N10 | 122.0 |
| C7-C6-N10 | 117.5 |
| C6-C7-C8 | 118.7 |
| C6-C7-C9 | 119.2 |
| C8-C7-C9 | 59.2 |
| C7-C8-C9 | 60.3 |
| C8-C9-C7 | 60.4 |

OCc1ccc(O)cn1

| bond | length (Å) |
| --- | --- |
| O1-C2 | 1.402 |
| C2-C3 | 1.510 |
| C3:C4 | 1.396 |
| C4:C5 | 1.381 |
| C5:C6 | 1.393 |
| C6-O7 | 1.361 |
| C6:C8 | 1.386 |
| C8:N9 | 1.337 |
| N9:C3 | 1.327 |
| O1-H10 | 0.967 |
| C2-H11 | 1.094 |
| C2-H12 | 1.094 |
| C4-H13 | 1.081 |
| C5-H14 | 1.080 |
| O7-H15 | 0.960 |
| C8-H16 | 1.085 |

| angle | value (degrees) |
| --- | --- |
| O1-C2-C3 | 112.0 |
| C2-C3-C4 | 121.7 |
| C2-C3-N9 | 116.2 |
| C4-C3-N9 | 122.1 |
| C3-C4-C5 | 119.4 |
| C4-C5-C6 | 118.3 |
| C5-C6-O7 | 118.2 |
| C5-C6-C8 | 118.7 |
| O7-C6-C8 | 123.2 |
| C6-C8-N9 | 122.7 |
| C8-N9-C3 | 118.8 |

OCc1ccc(O)nc1

| bond | length (Å) |
| --- | --- |
| O1-C2 | 1.421 |
| C2-C3 | 1.501 |
| C3:C4 | 1.402 |
| C4:C5 | 1.377 |
| C5:C6 | 1.400 |
| C6-O7 | 1.348 |
| C6:N8 | 1.318 |
| N8:C9 | 1.343 |
| C9:C3 | 1.383 |
| O1-H10 | 0.960 |
| C2-H11 | 1.093 |
| C2-H12 | 1.089 |
| C4-H13 | 1.082 |
| C5-H14 | 1.079 |
| O7-H15 | 0.964 |
| C9-H16 | 1.083 |

| angle | value (degrees) |
| --- | --- |
| O1-C2-C3 | 112.6 |
| C2-C3-C4 | 121.2 |
| C2-C3-C9 | 121.5 |
| C4-C3-C9 | 117.3 |
| C3-C4-C5 | 119.8 |
| C4-C5-C6 | 117.5 |
| C5-C6-O7 | 118.2 |
| C5-C6-N8 | 124.2 |
| O7-C6-N8 | 117.6 |
| C6-N8-C9 | 117.2 |
| N8-C9-C3 | 124.1 |

Oc1ccc(Br)cn1

| bond | length (Å) |
| --- | --- |
| O1-C2 | 1.347 |
| C2:C3 | 1.397 |
| C3:C4 | 1.380 |
| C4:C5 | 1.394 |
| C5-Br6 | 1.884 |
| C5:C7 | 1.382 |
| C7:N8 | 1.340 |
| N8:C2 | 1.321 |
| O1-H9 | 0.964 |
| C3-H10 | 1.079 |
| C4-H11 | 1.080 |
| C7-H12 | 1.081 |

| angle | value (degrees) |
| --- | --- |
| O1-C2-C3 | 118.3 |
| O1-C2-N8 | 117.6 |
| C3-C2-N8 | 124.2 |
| C2-C3-C4 | 117.7 |
| C3-C4-C5 | 118.5 |
| C4-C5-Br6 | 120.5 |
| C4-C5-C7 | 119.4 |
| Br6-C5-C7 | 120.0 |
| C5-C7-N8 | 122.3 |
| C7-N8-C2 | 117.9 |

Oc1ccc(Cc2ccccc2)nc1

| bond | length (Å) |
| --- | --- |
| O1-C2 | 1.362 |
| C2:C3 | 1.389 |
| C3:C4 | 1.383 |
| C4:C5 | 1.396 |
| C5-C6 | 1.506 |
| C6-C7 | 1.511 |
| C7:C8 | 1.392 |
| C8:C9 | 1.393 |
| C9:C10 | 1.389 |
| C10:C11 | 1.393 |
| C11:C12 | 1.389 |
| C5:N13 | 1.335 |
| N13:C14 | 1.335 |
| C14:C2 | 1.389 |
| C12:C7 | 1.396 |
| O1-H15 | 0.960 |
| C3-H16 | 1.080 |
| C4-H17 | 1.081 |
| C6-H18 | 1.089 |
| C6-H19 | 1.090 |
| C8-H20 | 1.083 |
| C9-H21 | 1.081 |
| C10-H22 | 1.081 |
| C11-H23 | 1.081 |
| C12-H24 | 1.082 |
| C14-H25 | 1.086 |

| angle | value (degrees) |
| --- | --- |
| O1-C2-C3 | 118.5 |
| O1-C2-C14 | 123.0 |
| C3-C2-C14 | 118.6 |
| C2-C3-C4 | 118.1 |
| C3-C4-C5 | 119.8 |
| C4-C5-C6 | 121.1 |
| C4-C5-N13 | 121.8 |
| C6-C5-N13 | 117.0 |
| C5-C6-C7 | 111.5 |
| C6-C7-C8 | 121.1 |
| C6-C7-C12 | 120.0 |
| C8-C7-C12 | 118.9 |
| C7-C8-C9 | 120.7 |
| C8-C9-C10 | 120.0 |